**Computed bond dissociation enthalpies (gas phase, 298.15 K, some bonds left out, machine-learned potential, ±0.02 eV)**

COC(CCN)C(=O)O

| bond | radicals formed | bond dissociation enthalpy (eV) |
| --- | --- | --- |
| O-H | COC(CCN)C([O])=O + hydrogen atom, [H] | 4.811 |
| C-O | COC([C]=O)CCN + hydroxyl radical, [OH] | 4.742 |
| N-H | COC(CC[NH])C(=O)O + hydrogen atom, [H] | 4.376 |
| C-H | COC([CH]CN)C(=O)O + hydrogen atom, [H] | 4.293 |
| C-H | [CH2]OC(CCN)C(=O)O + hydrogen atom, [H] | 4.243 |
| C-H | COC(C[CH]N)C(=O)O + hydrogen atom, [H] | 3.947 |
| C-C | CO[CH]CCN + O=[C]O | 3.786 |
| C-N | [CH2]CC(OC)C(=O)O + amino radical, [NH2] | 3.766 |
| C-H | CO[C](CCN)C(=O)O + hydrogen atom, [H] | 3.758 |
| C-O | methyl radical, [CH3] + NCCC([O])C(=O)O | 3.737 |
| C-C | [CH2]C(OC)C(=O)O + [CH2]N | 3.676 |
| C-C | CO[CH]C(=O)O + [CH2]CN | 3.468 |
| C-O | methoxy radical, C[O] + NCC[CH]C(=O)O | 3.428 |

COCC(N)C(=O)O

| bond | radicals formed | bond dissociation enthalpy (eV) |
| --- | --- | --- |
| O-H | COCC(N)C([O])=O + hydrogen atom, [H] | 4.741 |
| C-O | COCC(N)[C]=O + hydroxyl radical, [OH] | 4.726 |
| N-H | COCC([NH])C(=O)O + hydrogen atom, [H] | 4.407 |
| C-H | [CH2]OCC(N)C(=O)O + hydrogen atom, [H] | 4.208 |
| C-H | CO[CH]C(N)C(=O)O + hydrogen atom, [H] | 4.151 |
| C-O | methoxy radical, C[O] + [CH2]C(N)C(=O)O | 3.796 |
| C-C | COC[CH]N + O=[C]O | 3.722 |
| C-O | methyl radical, [CH3] + NC(C[O])C(=O)O | 3.684 |
| C-N | COC[CH]C(=O)O + amino radical, [NH2] | 3.581 |
| C-H | COC[C](N)C(=O)O + hydrogen atom, [H] | 3.468 |
| C-C | [CH2]OC + N[CH]C(=O)O | 2.960 |

CP(C)CCC(=O)O

| bond | radicals formed | bond dissociation enthalpy (eV) |
| --- | --- | --- |
| O-H | CP(C)CCC([O])=O + hydrogen atom, [H] | 4.752 |
| C-O | CP(C)CC[C]=O + hydroxyl radical, [OH] | 4.738 |
| C-H | [CH2]P(C)CCC(=O)O + hydrogen atom, [H] | 4.230 |
| C-H | CP(C)[CH]CC(=O)O + hydrogen atom, [H] | 4.164 |
| C-C | [CH2]CP(C)C + O=[C]O | 3.966 |
| C-H | CP(C)C[CH]C(=O)O + hydrogen atom, [H] | 3.948 |
| C-C | [CH2]P(C)C + [CH2]C(=O)O | 3.500 |
| C-P | methyl radical, [CH3] + C[P]CCC(=O)O | 3.223 |
| C-P | C[P]C + [CH2]CC(=O)O | 3.152 |

N#CCC(N)C(=O)O

| bond | radicals formed | bond dissociation enthalpy (eV) |
| --- | --- | --- |
| C-C | [C]#N + [CH2]C(N)C(=O)O | 5.234 |
| C-O | N#CCC(N)[C]=O + hydroxyl radical, [OH] | 4.739 |
| N-H | N#CCC([NH])C(=O)O + hydrogen atom, [H] | 4.443 |
| C-H | N#C[CH]C(N)C(=O)O + hydrogen atom, [H] | 4.071 |
| C-C | N#CC[CH]N + O=[C]O | 3.650 |
| C-N | N#CC[CH]C(=O)O + amino radical, [NH2] | 3.564 |
| C-H | N#CC[C](N)C(=O)O + hydrogen atom, [H] | 3.439 |
| C-C | [CH2]C#N + N[CH]C(=O)O | 2.727 |

NC(CCl)C(=O)O

| bond | radicals formed | bond dissociation enthalpy (eV) |
| --- | --- | --- |
| C-O | NC([C]=O)CCl + hydroxyl radical, [OH] | 4.780 |
| O-H | NC(CCl)C([O])=O + hydrogen atom, [H] | 4.754 |
| N-H | [NH]C(CCl)C(=O)O + hydrogen atom, [H] | 4.424 |
| C-H | NC([CH]Cl)C(=O)O + hydrogen atom, [H] | 4.262 |
| C-Cl | [CH2]C(N)C(=O)O + chlorine atom, [Cl] | 3.693 |
| C-C | N[CH]CCl + O=[C]O | 3.553 |
| C-N | amino radical, [NH2] + O=C(O)[CH]CCl | 3.550 |
| C-H | N[C](CCl)C(=O)O + hydrogen atom, [H] | 3.407 |
| C-C | N[CH]C(=O)O + [CH2]Cl | 2.987 |

NC(CF)C(=O)O

| bond | radicals formed | bond dissociation enthalpy (eV) |
| --- | --- | --- |
| C-F | [CH2]C(N)C(=O)O + fluorine atom, [F] | 4.899 |
| O-H | NC(CF)C([O])=O + hydrogen atom, [H] | 4.750 |
| C-O | NC([C]=O)CF + hydroxyl radical, [OH] | 4.715 |
| N-H | [NH]C(CF)C(=O)O + hydrogen atom, [H] | 4.417 |
| C-H | NC([CH]F)C(=O)O + hydrogen atom, [H] | 4.349 |
| C-C | N[CH]CF + O=[C]O | 3.612 |
| C-N | amino radical, [NH2] + O=C(O)[CH]CF | 3.562 |
| C-H | N[C](CF)C(=O)O + hydrogen atom, [H] | 3.435 |
| C-C | N[CH]C(=O)O + [CH2]F | 3.116 |

O=C(O)C(CF)C(=O)O

| bond | radicals formed | bond dissociation enthalpy (eV) |
| --- | --- | --- |
| C-F | [CH2]C(C(=O)O)C(=O)O + fluorine atom, [F] | 4.859 |
| O-H | [O]C(=O)C(CF)C(=O)O + hydrogen atom, [H] | 4.844 |
| C-O | O=[C]C(CF)C(=O)O + hydroxyl radical, [OH] | 4.770 |
| C-H | O=C(O)C([CH]F)C(=O)O + hydrogen atom, [H] | 4.411 |
| C-H | O=C(O)[C](CF)C(=O)O + hydrogen atom, [H] | 3.996 |
| C-C | O=[C]O + O=C(O)[CH]CF | 3.614 |
| C-C | O=C(O)[CH]C(=O)O + [CH2]F | 3.572 |

O=C(O)C(CO)C(=O)O

| bond | radicals formed | bond dissociation enthalpy (eV) |
| --- | --- | --- |
| O-H | [O]C(=O)C(CO)C(=O)O + hydrogen atom, [H] | 4.823 |
| C-O | O=[C]C(CO)C(=O)O + hydroxyl radical, [OH] | 4.738 |
| O-H | [O]CC(C(=O)O)C(=O)O + hydrogen atom, [H] | 4.684 |
| C-H | O=C(O)C([CH]O)C(=O)O + hydrogen atom, [H] | 4.223 |
| C-O | [CH2]C(C(=O)O)C(=O)O + hydroxyl radical, [OH] | 4.205 |
| C-H | O=C(O)[C](CO)C(=O)O + hydrogen atom, [H] | 3.943 |
| C-C | O=[C]O + O=C(O)[CH]CO | 3.669 |
| C-C | O=C(O)[CH]C(=O)O + [CH2]O | 3.502 |